**Conformers of COC=C=CCC1CCC1 (calculated, isolated molecules, atoms numbered as in the SMILES, hydrogens last, machine-learned potential, ±0.004 eV)**

| conformer | shape | relative energy (eV) |
| --- | --- | --- |
| 1 | C1-O2-C3-C4 0°; C4-C5-C6-C7 -113°; C5-C6-C7-C8 70° | 0.000 |
| 2 | C1-O2-C3-C4 -1°; C4-C5-C6-C7 -116°; C5-C6-C7-C8 -171° | 0.019 |
| 3 | C1-O2-C3-C4 -1°; C4-C5-C6-C7 113°; C5-C6-C7-C8 -172° | 0.039 |
| 4 | C1-O2-C3-C4 1°; C4-C5-C6-C7 -110°; C5-C6-C7-C8 57° | 0.051 |